# Deprotonation enthalpies of Clc1cc2c([nH]1)CCS2, computed (isolated molecules, 298.15 K, ±0.5 kcal/mol)

ion formed           atom  deprotonation enthalpy (kcal/mol)
Clc1cc2c([n-]1)CCS2  N     340.4